# Bond lengths and angles (computed, isolated molecules, atoms numbered as in the SMILES, hydrogens last)

## CC[C@H](C)S

bond,length (Å)
C1-C2,1.520
C2-C3,1.525
C3-C4,1.520
C3-S5,1.823

angle,value (degrees)
C1-C2-C3,114.3
C2-C3-C4,111.7
C2-C3-S5,112.7
C4-C3-S5,111.0

## CC[C@H](C)[S@](C)=O

bond,length (Å)
C1-C2,1.522
C2-C3,1.528
C3-C4,1.519
C3-S5,1.828
S5-C6,1.796
S5=O7,1.486

angle,value (degrees)
C1-C2-C3,114.4
C2-C3-C4,111.4
C2-C3-S5,107.0
C4-C3-S5,111.3
C3-S5-C6,98.3
C3-S5-O7,106.6
C6-S5-O7,106.7

## CC[C@H](C)[S@@](C)=O

bond,length (Å)
C1-C2,1.523
C2-C3,1.526
C3-C4,1.521
C3-S5,1.822
S5-C6,1.796
S5=O7,1.485

angle,value (degrees)
C1-C2-C3,112.6
C2-C3-C4,113.2
C2-C3-S5,106.8
C4-C3-S5,110.4
C3-S5-C6,97.6
C3-S5-O7,106.7
C6-S5-O7,105.7

## CC[C@H](C)[N+](=O)[O-]

bond,length (Å)
C1-C2,1.521
C2-C3,1.519
C3-C4,1.515
C3-N5,1.507
N5=O6,1.221
N5-O7,1.221

angle,value (degrees)
C1-C2-C3,113.2
C2-C3-C4,113.3
C2-C3-N5,108.4
C4-C3-N5,108.3
C3-N5-O6,117.7
C3-N5-O7,117.2
O6-N5-O7,125.1

## CC[C@H](C)c1ccc(C)cc1

bond,length (Å)
C1-C2,1.521
C2-C3,1.531
C3-C4,1.527
C3-C5,1.511
C5:C6,1.392
C6:C7,1.392
C7:C8,1.392
C8-C9,1.502
C8:C10,1.395
C10:C11,1.389
C11:C5,1.396

angle,value (degrees)
C1-C2-C3,113.3
C2-C3-C4,110.6
C2-C3-C5,111.9
C4-C3-C5,111.3
C3-C5-C6,121.1
C3-C5-C11,121.1
C6-C5-C11,117.8
C5-C6-C7,121.2
C6-C7-C8,121.0
C7-C8-C9,121.1
C7-C8-C10,117.9
C9-C8-C10,121.0
C8-C10-C11,121.1
C10-C11-C5,121.0

## CC[C@H](C)c1ccc(OC)cc1

bond,length (Å)
C1-C2,1.521
C2-C3,1.531
C3-C4,1.528
C3-C5,1.511
C5:C6,1.387
C6:C7,1.397
C7:C8,1.389
C8-O9,1.361
O9-C10,1.413
C8:C11,1.397
C11:C12,1.383
C12:C5,1.401

angle,value (degrees)
C1-C2-C3,113.3
C2-C3-C4,110.7
C2-C3-C5,112.0
C4-C3-C5,111.2
C3-C5-C6,121.4
C3-C5-C12,121.1
C6-C5-C12,117.6
C5-C6-C7,122.0
C6-C7-C8,119.3
C7-C8-O9,124.7
C7-C8-C11,119.6
O9-C8-C11,115.7
C8-O9-C10,116.8
C8-C11-C12,120.1